# Computed enthalpies of homolysis (gas phase, 298.15 K, ±0.6 kcal/mol)

## CN(C)c1cccnc1Cl

bond: radicals formed, enthalpy of homolysis (kcal/mol)
- C-N: [CH3] (methyl radical) + C[N]c1cccnc1Cl, 70.0
- C-N: C[N]C + Clc1[c]cccn1, 94.5
- C-Cl: CN(C)c1[c]nccc1 + [Cl] (chlorine atom), 88.3
- C-H: [CH2]N(C)c1cccnc1Cl + [H] (hydrogen atom), 91.8
- C-H: CN(C)c1[c]ccnc1Cl + [H] (hydrogen atom), 111.9
- C-H: CN(C)c1c[c]cnc1Cl + [H] (hydrogen atom), 113.2
- C-H: CN(C)c1cc[c]nc1Cl + [H] (hydrogen atom), 108.9

## CN(C)c1cccnc1F

- C-N: [CH3] (methyl radical) + C[N]c1cccnc1F, 68.7
- C-N: C[N]C + Fc1[c]cccn1, 93.2
- C-F: CN(C)c1[c]nccc1 + [F] (fluorine atom), 120.1
- C-H: [CH2]N(C)c1cccnc1F + [H] (hydrogen atom), 89.5
- C-H: CN(C)c1[c]ccnc1F + [H] (hydrogen atom), 110.3
- C-H: CN(C)c1c[c]cnc1F + [H] (hydrogen atom), 114.1
- C-H: CN(C)c1cc[c]nc1F + [H] (hydrogen atom), 109.1

## CN(C)c1cccnc1OS(=O)(=O)O

- C-N: [CH3] (methyl radical) + C[N]c1cccnc1OS(=O)(=O)O, 69.3
- C-N: C[N]C + O=S(=O)(O)Oc1[c]cccn1, 97.8
- C-O: CN(C)c1[c]nccc1 + [O]S(=O)(=O)O, 102.9
- O-S: CN(C)c1cccnc1[O] + O=[S](=O)O, 61.4
- O-S: CN(C)c1cccnc1O[S](=O)=O + [OH] (hydroxyl radical), 97.4
- C-H: [CH2]N(C)c1cccnc1OS(=O)(=O)O + [H] (hydrogen atom), 90.8
- C-H: CN(C)c1[c]ccnc1OS(=O)(=O)O + [H] (hydrogen atom), 112.4
- C-H: CN(C)c1c[c]cnc1OS(=O)(=O)O + [H] (hydrogen atom), 114.6
- C-H: CN(C)c1cc[c]nc1OS(=O)(=O)O + [H] (hydrogen atom), 110.4
- O-H: CN(C)c1cccnc1OS([O])(=O)=O + [H] (hydrogen atom), 91.3

## CN(C)c1ncccc1-c1ccccc1

- C-N: [CH3] (methyl radical) + C[N]c1ncccc1-c1ccccc1, 72.0
- C-N: C[N]C + [c]1ncccc1-c1ccccc1, 92.4
- C-C: CN(C)c1[c]cccn1 + [c]1ccccc1 (phenyl radical), 113.5
- C-H: [CH2]N(C)c1ncccc1-c1ccccc1 + [H] (hydrogen atom), 92.5
- C-H: CN(C)c1n[c]ccc1-c1ccccc1 + [H] (hydrogen atom), 107.0
- C-H: CN(C)c1nc[c]cc1-c1ccccc1 + [H] (hydrogen atom), 114.0
- C-H: CN(C)c1ncc[c]c1-c1ccccc1 + [H] (hydrogen atom), 111.9
- C-H: CN(C)c1ncccc1-c1[c]cccc1 + [H] (hydrogen atom), 112.7
- C-H: CN(C)c1ncccc1-c1c[c]ccc1 + [H] (hydrogen atom), 112.5
- C-H: CN(C)c1ncccc1-c1cc[c]cc1 + [H] (hydrogen atom), 112.9

## CN(C)c1ncccc1C(C)(C)C

- C-N: [CH3] (methyl radical) + C[N]c1ncccc1C(C)(C)C, 68.0
- C-N: C[N]C + CC(C)(C)c1[c]nccc1, 87.1
- C-C: CN(C)c1[c]cccn1 + C[C](C)C (tert-butyl radical), 90.0
- C-C: C[C](C)c1cccnc1N(C)C + [CH3] (methyl radical), 73.3
- C-H: [CH2]N(C)c1ncccc1C(C)(C)C + [H] (hydrogen atom), 94.6
- C-H: CN(C)c1n[c]ccc1C(C)(C)C + [H] (hydrogen atom), 107.0
- C-H: CN(C)c1nc[c]cc1C(C)(C)C + [H] (hydrogen atom), 113.2
- C-H: CN(C)c1ncc[c]c1C(C)(C)C + [H] (hydrogen atom), 110.1
- C-H: [CH2]C(C)(C)c1cccnc1N(C)C + [H] (hydrogen atom), 101.6

## CN(C)c1ncccc1C(F)F

- C-N: [CH3] (methyl radical) + C[N]c1ncccc1C(F)F, 71.3
- C-N: C[N]C + FC(F)c1[c]nccc1, 93.9
- C-C: CN(C)c1[c]cccn1 + F[CH]F, 101.5
- C-F: CN(C)c1ncccc1[CH]F + [F] (fluorine atom), 107.1
- C-H: [CH2]N(C)c1ncccc1C(F)F + [H] (hydrogen atom), 93.4
- C-H: CN(C)c1n[c]ccc1C(F)F + [H] (hydrogen atom), 107.2
- C-H: CN(C)c1nc[c]cc1C(F)F + [H] (hydrogen atom), 114.4
- C-H: CN(C)c1ncc[c]c1C(F)F + [H] (hydrogen atom), 113.2
- C-H: CN(C)c1ncccc1[C](F)F + [H] (hydrogen atom), 95.4

## CN(C)c1ncccc1S(C)(=O)=O

- C-N: [CH3] (methyl radical) + C[N]c1ncccc1S(C)(=O)=O, 72.3
- C-N: C[N]C + CS(=O)(=O)c1[c]nccc1, 94.2
- C-S: CN(C)c1[c]cccn1 + C[S](=O)=O, 77.0
- C-S: CN(C)c1ncccc1[S](=O)=O + [CH3] (methyl radical), 73.5
- C-H: [CH2]N(C)c1ncccc1S(C)(=O)=O + [H] (hydrogen atom), 93.1
- C-H: CN(C)c1n[c]ccc1S(C)(=O)=O + [H] (hydrogen atom), 107.3
- C-H: CN(C)c1nc[c]cc1S(C)(=O)=O + [H] (hydrogen atom), 114.5
- C-H: CN(C)c1ncc[c]c1S(C)(=O)=O + [H] (hydrogen atom), 114.3
- C-H: [CH2]S(=O)(=O)c1cccnc1N(C)C + [H] (hydrogen atom), 104.3

## COC(=O)c1ccccn1 (2-methoxycarbonylpyridine)

- C-O: [CH3] (methyl radical) + [O]C(=O)c1ccccn1, 87.5
- C-O: C[O] (methoxy radical) + O=[C]c1ccccn1, 100.5
- C-C: CO[C]=O + [c]1ccccn1, 100.1
- C-H: [CH2]OC(=O)c1ccccn1 + [H] (hydrogen atom), 99.1
- C-H: COC(=O)c1[c]cccn1 + [H] (hydrogen atom), 114.8
- C-H: COC(=O)c1c[c]ccn1 + [H] (hydrogen atom), 112.3
- C-H: COC(=O)c1cc[c]cn1 + [H] (hydrogen atom), 113.5
- C-H: COC(=O)c1ccc[c]n1 + [H] (hydrogen atom), 107.5